Molecules relaxed and distorted, computed positions (bohr). Atoms in the order of the SMILES, hydrogens last

O=C(/C=C\[C@H]1CO1)Cc1ccncc1

Relaxed:
atom x y z
O1 -2.392 1.890 -2.566
C2 -0.419 1.691 -1.404
C3 -0.219 2.039 1.363
C4 -1.998 3.098 2.825
C5 -4.452 4.122 2.015
C6 -6.685 3.655 3.597
O7 -5.440 6.033 3.679
C8 2.020 0.989 -2.745
C9 2.759 -1.686 -2.101
C10 1.113 -3.684 -2.587
C11 1.852 -6.122 -1.961
N12 4.073 -6.696 -0.903
C13 5.634 -4.773 -0.441
C14 5.069 -2.265 -0.992
H15 1.524 1.414 2.232
H16 -1.635 3.289 4.832
H17 -4.735 4.474 0.027
H18 -6.490 2.517 5.286
H19 -8.526 3.656 2.710
H20 1.692 1.180 -4.766
H21 3.522 2.281 -2.178
H22 -0.716 -3.347 -3.436
H23 0.599 -7.698 -2.326
H24 7.427 -5.257 0.413
H25 6.424 -0.795 -0.571

0.2192 hartree higher:
atom x y z
O1 -2.456 1.937 -2.449
C2 -0.343 1.620 -1.329
C3 -0.468 2.114 1.049
C4 -1.991 3.074 2.957
C5 -4.355 4.179 2.045
C6 -6.597 3.677 3.863
O7 -5.398 6.131 3.759
C8 1.948 1.099 -2.828
C9 2.738 -1.835 -2.288
C10 1.100 -3.742 -2.457
C11 1.874 -6.300 -1.890
N12 3.875 -6.654 -0.999
C13 5.619 -4.616 -0.571
C14 4.913 -2.257 -0.822
H15 1.431 1.214 2.233
H16 -1.657 3.029 4.886
H17 -4.807 4.403 -0.076
H18 -6.702 2.554 5.173
H19 -8.732 3.471 2.744
H20 1.762 1.300 -4.926
H21 3.351 2.287 -2.304
H22 -0.604 -3.488 -3.588
H23 0.587 -7.556 -2.394
H24 7.256 -5.146 0.353
H25 6.529 -0.635 -0.776

CSC(=O)CCC(=O)CCl

0.2669 hartree higher:
atom x y z
C1 -3.118 -2.350 -5.959
S2 -4.322 -0.319 -3.201
C3 -2.269 -0.369 -1.019
O4 0.111 -1.369 -1.544
C5 -2.452 1.212 1.253
C6 0.034 0.891 3.439
C7 2.359 1.684 2.000
O8 2.391 3.906 0.837
C9 4.776 0.175 2.200
Cl10 5.199 -0.383 5.045
H11 -1.199 -1.457 -6.662
H12 -4.234 -1.996 -7.251
H13 -2.390 -4.016 -5.054
H14 -3.848 0.705 2.251
H15 -2.240 2.830 0.601
H16 -0.245 1.718 4.838
H17 0.162 -1.160 3.635
H18 6.317 1.591 1.630
H19 4.733 -1.430 1.309

Relaxed:
atom x y z
C1 -3.083 -2.215 -5.624
S2 -4.412 -0.359 -3.107
C3 -1.802 -0.371 -1.036
O4 0.139 -1.491 -1.496
C5 -2.191 1.150 1.352
C6 0.031 0.797 3.132
C7 2.420 1.864 1.976
O8 2.414 3.799 0.762
C9 4.857 0.411 2.333
Cl10 5.304 -0.439 5.562
H11 -1.378 -1.318 -6.325
H12 -4.505 -2.295 -7.103
H13 -2.649 -4.105 -4.955
H14 -3.965 0.583 2.233
H15 -2.375 3.131 0.813
H16 -0.308 1.808 4.897
H17 0.300 -1.186 3.605
H18 6.441 1.564 1.738
H19 4.762 -1.325 1.239